Electron affinities of radicals (calculated, gas phase, 298.15 K, ±2 kJ/mol)

radical	anion	electron affinity (kJ/mol)
C1[N]C2CSCC12	C1[N-]C2CSCC12	89.6
C=NOC(=O)[CH]C	C=NOC(=O)[CH-]C	165.9
CC(C)(C)C([NH])(O)Cc1ccncc1	CC(C)(C)C([NH-])(O)Cc1ccncc1	182.0
[CH2]C(=O)Oc1cc(SC)oc1SC	[CH2-]C(=O)Oc1cc(SC)oc1SC	226.1
CC(C)(C)C(N)([O])Cc1ccncc1	CC(C)(C)C(N)([O-])Cc1ccncc1	253.0